**Reaction enthalpies from bond strengths (computed, isolated molecules, 298.15 K, bond dissociation enthalpies in kJ/mol, from a machine-learned potential, ±2 kJ/mol)**

N#Cc1ncccc1CO + N → NO + Cc1cccnc1C#N
Broken: O-C in N#Cc1ncccc1CO 340.6, N-H in N 448.6
Formed: O-N in NO 265.9, C-H in Cc1cccnc1C#N 377.5
ΔH = 789.2 - 643.4 = 145.8 kJ/mol